**Bond strengths of N#Cc1ccc([SiH2]CCO)cc1 (computed, gas phase, 298.15 K, ±0.5 kcal/mol)**

bond: radicals formed; bond dissociation enthalpy (kcal/mol)
- C-C: [C]#N + OCC[SiH2]c1cc[c]cc1; 133.5
- C-H: N#Cc1[c]cc([SiH2]CCO)cc1 + [H] (hydrogen atom); 114.1
- C-H: N#Cc1c[c]c([SiH2]CCO)cc1 + [H] (hydrogen atom); 111.7
- O-H: N#Cc1ccc([SiH2]CC[O])cc1 + [H] (hydrogen atom); 105.5
- C-Si: N#Cc1cc[c]cc1 + OCC[SiH2]; 101.2
- C-H: N#Cc1ccc([SiH2][CH]CO)cc1 + [H] (hydrogen atom); 97.6
- C-H: N#Cc1ccc([SiH2]C[CH]O)cc1 + [H] (hydrogen atom); 94.6
- C-O: [CH2]C[SiH2]c1ccc(C#N)cc1 + [OH] (hydroxyl radical); 92.7
- Si-H: N#Cc1ccc([SiH]CCO)cc1 + [H] (hydrogen atom); 92.0
- C-Si: N#Cc1ccc([SiH2])cc1 + [CH2]CO; 86.9
- C-C: [CH2][SiH2]c1ccc(C#N)cc1 + [CH2]O; 85.2